# Calculated electron affinities of radicals (gas phase, 298.15 K, machine-learned potential, ±0.6 kcal/mol)

{"radical": "CSc1cnoc1[N]C(=O)c1cc(C)cc2nncnc12", "anion": "CSc1cnoc1[N-]C(=O)c1cc(C)cc2nncnc12", "electron_affinity_kcal_per_mol": 74.2}
{"radical": "[C]#CCCCSC", "anion": "[C-]#CCCCSC", "electron_affinity_kcal_per_mol": 71.4}